**Computed isomers (gas phase, 298.15 K)**

**C13H21ClSi (±0.7 kcal/mol)**

| isomer | enthalpy above the lowest of these (kcal/mol) |
| --- | --- |
| C[Si](C)(C)[C@@H](Cl)CCCc1ccccc1 | 2.7 |
| Cc1ccc(CC[C@@H](Cl)[Si](C)(C)C)cc1 | 0.0 |

**C8H15N3S (±0.2 kcal/mol)**

| isomer | enthalpy above the lowest of these (kcal/mol) |
| --- | --- |
| C1C[C@@H]2N[C@@H]3NCS[C@H]3[C@@H]2CN1 | 13.4 |
| C1C[C@@H]2N[C@@H]3NCS[C@@H]3[C@H]2CN1 | 0.0 |
| C1C[C@@H]2N[C@@H]3NCS[C@H]3[C@H]2CN1 | 17.2 |
| C1C[C@@H]2N[C@@H]3NCS[C@@H]3[C@@H]2CN1 | 0.6 |

**C14H13NO2 (±0.7 kcal/mol)**

| isomer | enthalpy above the lowest of these (kcal/mol) |
| --- | --- |
| NC(=O)c1cccc(OCc2ccccc2)c1 | 9.2 |
| NCOC(=O)c1cccc(-c2ccccc2)c1 | 1.2 |
| N#Cc1ccc(C(=O)/C=C/[C@@H](O)C2CC2)cc1 | 55.8 |
| O=C(O)Cc1ncccc1Cc1ccccc1 | 0.0 |
| C#CC/C(=C\c1ccc([N+](=O)[O-])cc1)C1CC1 | 146.3 |
| CC#CCC(=O)C[C@@H](O)c1ccc(C#N)cc1 | 57.5 |
| O=C(Oc1cccc2ncccc12)C1CCC1 | 26.6 |
| Cc1cccc(Cc2ccc([N+](=O)[O-])cc2)c1 | 70.6 |

**C7H10F3NOS (±0.2 kcal/mol)**

| isomer | enthalpy above the lowest of these (kcal/mol) |
| --- | --- |
| C=C[C@@H](N/C=C/[S@@](C)=O)C(F)(F)F | 3.6 |
| C=C[C@@H](N/C=C\[S@](C)=O)C(F)(F)F | 0.0 |
| C=C[C@@H](N/C=C/[S@](C)=O)C(F)(F)F | 3.5 |
| C=C[C@@H](N/C=C\[S@@](C)=O)C(F)(F)F | 1.7 |

**C11H17N5O5S3 (±0.3 kcal/mol)**

| isomer | enthalpy above the lowest of these (kcal/mol) |
| --- | --- |
| NS(=O)(=O)/C(=N/c1cn[nH]c1S(N)(=O)=O)[C@@]12CCCC[C@@H]1SCO2 | 2.8 |
| NS(=O)(=O)/C(=N\c1cn[nH]c1S(N)(=O)=O)[C@@]12CCCC[C@H]1SCO2 | 7.7 |
| NS(=O)(=O)/C(=N/c1cn[nH]c1S(N)(=O)=O)[C@@]12CCCC[C@H]1SCO2 | 11.7 |
| NS(=O)(=O)/C(=N\c1cn[nH]c1S(N)(=O)=O)[C@@]12CCCC[C@@H]1SCO2 | 0.0 |

**C7H15NO2Si (±0.2 kcal/mol)**

| isomer | enthalpy above the lowest of these (kcal/mol) |
| --- | --- |
| C[Si](C)(C)/C=N/CCC(=O)O | 0.0 |
| C[Si](C)(C)/C=N\CCC(=O)O | 3.2 |